Conformers of CNc1nc(C)c(C(=O)Cc2c[nH]c3c2COCC3)cc1C(N)=O, computed (gas phase, atoms numbered as in the SMILES, hydrogens last, ±0.1 kcal/mol)

conformer	shape	ΔE (kcal/mol)
1	C1-N2-C3-N4 1°; C5-C7-C8-O9 -4°; C7-C8-C10-C11 -64°; C8-C10-C11-C12 -44°; C20-C21-C22-N23 14°; hydrogen bond N2-H···O24 1.87 Å	0.00
2	C1-N2-C3-N4 0°; C5-C7-C8-O9 -6°; C7-C8-C10-C11 -59°; C8-C10-C11-C12 140°; C20-C21-C22-N23 14°; hydrogen bond N2-H···O24 1.89 Å	1.95
3	C1-N2-C3-N4 0°; C5-C7-C8-O9 -153°; C7-C8-C10-C11 56°; C8-C10-C11-C12 -133°; C20-C21-C22-N23 -9°; hydrogen bond N2-H···O24 1.86 Å	4.15
4	C1-N2-C3-N4 -1°; C5-C7-C8-O9 -41°; C7-C8-C10-C11 -82°; C8-C10-C11-C12 -97°; C20-C21-C22-N23 -14°; hydrogen bond N2-H···O24 1.88 Å	4.16
5	C1-N2-C3-N4 -1°; C5-C7-C8-O9 -157°; C7-C8-C10-C11 153°; C8-C10-C11-C12 -110°; C20-C21-C22-N23 -12°; hydrogen bond N2-H···O24 1.87 Å	5.94